Bond dissociation enthalpies of COCSC, computed (gas phase, 298.15 K, ±0.017 eV):

bond: radicals formed, bond dissociation enthalpy (eV)
- C-O: [CH3] + CSC[O], 3.592
- C-O: C[O] + [CH2]SC, 3.436
- C-S: [CH2]OC + C[S], 3.083
- C-S: COC[S] + [CH3], 3.215
- C-H: [CH2]OCSC + [H], 4.203
- C-H: CO[CH]SC + [H], 4.051
- C-H: [CH2]SCOC + [H], 4.100